Bonds broken and formed (calculated, isolated molecules, 298.15 K, bond dissociation enthalpies in kJ/mol, from a machine-learned potential, ±2 kJ/mol)

N#CC(N)CC(F)F + water, O -> OCC(F)F + N#CCN: ΔH 61.0 kJ/mol
  broken: C-C in N#CC(N)CC(F)F 316.2, O-H in water, O 496.4
  formed: C-O in OCC(F)F 400.7, C-H in N#CCN 350.9